Isomers of C15H27N5O3 (computed, isolated molecules, 298.15 K, ±0.3 kcal/mol):

{"isomer": "N#CCN[C@]1(O[C@H]2CC[C@H]3CNC[C@@H]3C2)C[C@H](NO)C[C@@H]1NO", "relative_enthalpy_kcal_per_mol": 6.8}
{"isomer": "N#CCN[C@]1(O[C@H]2CC[C@H]3CNC[C@H]3C2)C[C@@H](NO)C[C@H]1NO", "relative_enthalpy_kcal_per_mol": 5.2}
{"isomer": "N#CCN[C@]1(O[C@H]2CC[C@@H]3CNC[C@@H]3C2)C[C@@H](NO)C[C@@H]1NO", "relative_enthalpy_kcal_per_mol": 3.3}
{"isomer": "N#CCN[C@]1(O[C@@H]2CC[C@H]3CNC[C@H]3C2)C[C@H](NO)C[C@H]1NO", "relative_enthalpy_kcal_per_mol": 0.0}